# Computed conformers (isolated molecules, atoms numbered as in the SMILES, hydrogens last, ±0.1 kcal/mol)

## C(=N/c1cnsc1)/[C@@H]1CCCC[C@@H]2NCS[C@@H]2C1

{"conformer": "1", "shape": "C1-N2-C3-C4 101°; N2-C1-C8-C9 -133°", "delta_e_kcal_per_mol": 0.00}
{"conformer": "2", "shape": "C1-N2-C3-C4 -78°; N2-C1-C8-C9 -92°", "delta_e_kcal_per_mol": 0.50}
{"conformer": "3", "shape": "C1-N2-C3-C4 98°; N2-C1-C8-C9 -137°", "delta_e_kcal_per_mol": 0.93}
{"conformer": "4", "shape": "C1-N2-C3-C4 -89°; N2-C1-C8-C9 -111°", "delta_e_kcal_per_mol": 1.36}
{"conformer": "5", "shape": "C1-N2-C3-C4 -93°; N2-C1-C8-C9 -101°", "delta_e_kcal_per_mol": 2.22}

## C(=N/c1cnsc1)/[C@@H]1CCCC[C@@H]2NCS[C@H]2C1

{"conformer": "1", "shape": "C1-N2-C3-C4 95°; N2-C1-C8-C9 -137°", "delta_e_kcal_per_mol": 0.00}
{"conformer": "2", "shape": "C1-N2-C3-C4 -84°; N2-C1-C8-C9 -134°", "delta_e_kcal_per_mol": 0.90}
{"conformer": "3", "shape": "C1-N2-C3-C4 106°; N2-C1-C8-C9 -84°", "delta_e_kcal_per_mol": 1.23}
{"conformer": "4", "shape": "C1-N2-C3-C4 89°; N2-C1-C8-C9 -153°", "delta_e_kcal_per_mol": 1.37}

## C(=N/c1cnsc1)/[C@@H]1CCCC[C@H]2NCS[C@@H]2C1

{"conformer": "1", "shape": "C1-N2-C3-C4 130°; N2-C1-C8-C9 -134°", "delta_e_kcal_per_mol": 0.00}
{"conformer": "2", "shape": "C1-N2-C3-C4 -58°; N2-C1-C8-C9 -126°", "delta_e_kcal_per_mol": 0.90}
{"conformer": "3", "shape": "C1-N2-C3-C4 113°; N2-C1-C8-C9 -133°", "delta_e_kcal_per_mol": 1.55}

## C(=N\c1cnsc1)/c1cncc2ccnnc12

{"conformer": "1", "shape": "C1-N2-C3-C4 153°; N2-C1-C8-C9 3°", "delta_e_kcal_per_mol": 0.00}
{"conformer": "2", "shape": "C1-N2-C3-C4 24°; N2-C1-C8-C9 -1°", "delta_e_kcal_per_mol": 0.25}
{"conformer": "3", "shape": "C1-N2-C3-C4 34°; N2-C1-C8-C9 -147°", "delta_e_kcal_per_mol": 5.95}

## C(=N/c1cocc1/N=C/[C@@H]1CCCCN1)/c1nn[nH]n1

{"conformer": "1", "shape": "C1-N2-C3-C4 -135°; C6-C7-N8-C9 -137°; N8-C9-C10-C11 -113°; N2-C1-C16-N17 -144°; C9 on C10 equatorial", "delta_e_kcal_per_mol": 0.00}
{"conformer": "2", "shape": "C1-N2-C3-C4 145°; C6-C7-N8-C9 -39°; N8-C9-C10-C11 150°; N2-C1-C16-N17 -28°; C9 on C10 equatorial", "delta_e_kcal_per_mol": 0.01}
{"conformer": "3", "shape": "C1-N2-C3-C4 157°; C6-C7-N8-C9 -47°; N8-C9-C10-C11 -106°; N2-C1-C16-N17 137°; C9 on C10 equatorial; hydrogen bond N19-H···N15 2.00 Å", "delta_e_kcal_per_mol": 0.13}
{"conformer": "4", "shape": "C1-N2-C3-C4 90°; C6-C7-N8-C9 162°; N8-C9-C10-C11 141°; N2-C1-C16-N17 -174°; C9 on C10 equatorial", "delta_e_kcal_per_mol": 3.04}
{"conformer": "5", "shape": "C1-N2-C3-C4 129°; C6-C7-N8-C9 143°; N8-C9-C10-C11 -18°; N2-C1-C16-N17 -15°; C9 on C10 equatorial", "delta_e_kcal_per_mol": 3.48}

## C(=N/c1cocc1/N=C/c1nn[nH]n1)/[C@@H]1CCCCN1

{"conformer": "1", "shape": "C1-N2-C3-C4 110°; C6-C7-N8-C9 144°; N8-C9-C10-N11 -11°; N2-C1-C15-C16 -130°; C1 on C15 equatorial", "delta_e_kcal_per_mol": 0.00}
{"conformer": "2", "shape": "C1-N2-C3-C4 -134°; C6-C7-N8-C9 37°; N8-C9-C10-N11 -1°; N2-C1-C15-C16 -121°; C1 on C15 equatorial", "delta_e_kcal_per_mol": 0.35}
{"conformer": "3", "shape": "C1-N2-C3-C4 81°; C6-C7-N8-C9 172°; N8-C9-C10-N11 -1°; N2-C1-C15-C16 -98°; C1 on C15 equatorial", "delta_e_kcal_per_mol": 1.90}
{"conformer": "4", "shape": "C1-N2-C3-C4 89°; C6-C7-N8-C9 166°; N8-C9-C10-N11 0°; N2-C1-C15-C16 74°; C1 on C15 equatorial", "delta_e_kcal_per_mol": 3.60}